## Conformers of CC(C)(C)[C@H]1CON[C@H]1C(F)F, computed (isolated molecules, atoms numbered as in the SMILES, hydrogens last, machine-learned potential, ±0.4 kJ/mol)

{"conformer": "1", "shape": "C1-C2-C5-C6 60°; N8-C9-C10-F11 -165°", "relative_energy_kj_per_mol": 0.0}
{"conformer": "2", "shape": "C1-C2-C5-C6 179°; N8-C9-C10-F11 -164°", "relative_energy_kj_per_mol": 1.9}
{"conformer": "3", "shape": "C1-C2-C5-C6 62°; N8-C9-C10-F11 -176°", "relative_energy_kj_per_mol": 7.7}
{"conformer": "4", "shape": "C1-C2-C5-C6 67°; N8-C9-C10-F11 -56°", "relative_energy_kj_per_mol": 9.6}
{"conformer": "5", "shape": "C1-C2-C5-C6 -60°; N8-C9-C10-F11 -176°", "relative_energy_kj_per_mol": 11.2}